Relaxed molecules, computed positions (Å). Atoms in no particular order

24
C7H13NO2S
C 1.120 0.055 -0.130
H 1.034 -0.732 0.621
O -0.851 -0.367 -3.115
H 0.071 0.773 2.303
H -1.328 1.112 0.205
H -2.349 -3.268 -0.352
C 0.646 1.595 1.902
C 0.076 -0.275 -2.333
H 1.360 2.237 -0.101
C 1.290 1.380 0.557
H 2.543 0.476 2.145
H 2.764 2.273 1.955
H 1.986 -0.162 -0.756
H -2.439 -2.065 -1.679
C -1.358 0.273 -0.489
H 0.275 2.583 2.130
H -0.858 -2.508 -0.968
S -2.099 -1.090 0.472
H 1.124 -0.411 -2.635
H -2.033 0.483 -1.318
O -1.144 -1.421 1.565
N -0.047 0.006 -1.009
C -1.918 -2.364 -0.772
C 2.132 1.413 1.800

Bonds of each atom but hydrogen, with their lengths:
C1: H2 1.091, C10 1.502, H13 1.090, N22 1.462
O3: C8 1.216
C7: H4 1.080, C10 1.507, H16 1.080, C24 1.501
C8: O3 1.216, H19 1.099, N22 1.359
C10: C1 1.502, C7 1.507, H9 1.083, C24 1.502
C15: H5 1.089, S18 1.825, H20 1.089, N22 1.435
S18: C15 1.825, O21 1.489, C23 1.790
O21: S18 1.489
N22: C1 1.462, C8 1.359, C15 1.435
C23: H6 1.086, H14 1.088, H17 1.088, S18 1.790
C24: C7 1.501, C10 1.502, H11 1.080, H12 1.078

Double bonds: O3=C8, S18=O21

SMILES: C[S@@](=O)CN(C=O)CC1CC1

Atoms in the order of the SMILES: C23, S18, O21, C15, N22, C8, O3, C1, C10, C7, C24

---

17
C4H10N2S
H 1.245 -1.334 -1.278
H 0.823 0.333 -1.690
C 0.910 0.913 1.190
H -1.259 -0.440 1.304
C 1.264 -0.307 -0.917
H 1.031 2.459 -0.143
C -1.445 -1.166 -0.654
C -0.758 -0.603 0.357
N 0.548 2.232 0.715
H -0.445 2.290 0.531
N 0.564 -0.221 0.343
H 2.302 -0.016 -0.765
H -3.046 -2.896 -0.408
H -1.007 -1.328 -1.628
S -3.150 -1.560 -0.448
H 1.989 0.895 1.340
H 0.432 0.751 2.153

Bonds of each atom but hydrogen, with their lengths:
C3: N9 1.448, N11 1.457, H16 1.090, H17 1.087
C5: H1 1.089, H2 1.096, N11 1.444, H12 1.089
C7: C8 1.346, H14 1.080, S15 1.762
C8: H4 1.084, C7 1.346, N11 1.376
N9: C3 1.448, H6 1.010, H10 1.012
N11: C3 1.457, C5 1.444, C8 1.376
S15: C7 1.762, H13 1.341

Double bond: C7=C8

C8=C7 E: N11 and S15 on opposite sides

SMILES: CN(/C=C/S)CN

Atoms in the order of the SMILES: C5, N11, C8, C7, S15, C3, N9

---

22
C9H8F3NO
F -1.605 0.201 -1.858
F -3.176 1.550 -1.272
C -1.506 1.138 0.314
H 1.807 -3.042 -1.545
H 0.540 -0.151 2.834
C -0.627 0.072 0.961
H 1.562 1.522 0.144
H -0.150 -2.403 -0.169
C 1.570 0.498 -0.208
N 2.717 -1.201 -1.462
C 0.626 -1.679 -0.375
H -1.232 -0.807 1.202
O -0.248 1.695 2.702
C 1.724 -2.036 -1.152
C -2.342 0.610 -0.819
C 2.625 0.044 -0.989
C 0.537 -0.380 0.108
H -0.907 1.962 -0.067
H -2.188 1.549 1.056
C -0.072 0.581 2.278
F -3.092 -0.436 -0.436
H 3.437 0.712 -1.244

Bonds of each atom but hydrogen, with their lengths:
F1: C15 1.338
F2: C15 1.336
C3: C6 1.526, C15 1.504, H18 1.088, H19 1.088
C6: C3 1.526, H12 1.094, C17 1.512, C20 1.517
C9: H7 1.083, C16 1.389, C17 1.392
N10: C14 1.334, C16 1.335
C11: H8 1.081, C14 1.392, C17 1.389
O13: C20 1.205
C14: H4 1.083, N10 1.334, C11 1.392
C15: F1 1.338, F2 1.336, C3 1.504, F21 1.343
C16: C9 1.389, N10 1.335, H22 1.082
C17: C6 1.512, C9 1.392, C11 1.389
C20: H5 1.104, C6 1.517, O13 1.205
F21: C15 1.343

Double bond: O13=C20
Aromatic bonds: C9:C16, C9:C17, N10:C14, N10:C16, C11:C14, C11:C17

C6 [C@@H]: H12, C3, C17 clockwise seen from C20

SMILES: O=C[C@@H](CC(F)(F)F)c1ccncc1

Atoms in the order of the SMILES: O13, C20, C6, C3, C15, F21, F2, F1, C17, C11, C14, N10, C16, C9

---

22
C12H10
H -0.329 1.750 1.723
C -0.609 0.784 1.303
H -4.417 1.850 3.468
C 1.713 -2.720 -1.336
H -2.334 -0.092 0.344
H 2.101 -4.917 -1.746
C 0.989 1.358 -0.560
H 0.125 -1.722 0.546
H 2.342 1.750 -2.177
C 0.356 0.390 0.220
C 0.602 -0.953 -0.049
C 2.095 -0.351 -1.850
C -2.995 1.256 1.805
H -2.084 1.596 -0.051
H 2.769 -0.646 -2.640
C 1.467 -1.334 -1.078
C -2.045 0.872 0.764
H 0.809 2.405 -0.355
C -3.747 1.571 2.694
C 1.853 0.990 -1.584
H -0.581 0.057 2.115
C 1.920 -3.889 -1.554

Bonds of each atom but hydrogen, with their lengths:
C2: H1 1.090, C10 1.503, C17 1.536, H21 1.090
C4: C16 1.431, C22 1.207
C7: C10 1.395, H18 1.082, C20 1.389
C10: C2 1.503, C7 1.395, C11 1.392
C11: H8 1.083, C10 1.392, C16 1.397
C12: H15 1.080, C16 1.399, C20 1.388
C13: C17 1.461, C19 1.206
C16: C4 1.431, C11 1.397, C12 1.399
C17: C2 1.536, H5 1.091, C13 1.461, H14 1.091
C19: H3 1.061, C13 1.206
C20: C7 1.389, H9 1.081, C12 1.388
C22: C4 1.207, H6 1.061

Triple bonds: C4#C22, C13#C19
Aromatic bonds: C7:C10, C7:C20, C10:C11, C11:C16, C12:C16, C12:C20

SMILES: C#CCCc1cccc(C#C)c1

Atoms in the order of the SMILES: C19, C13, C17, C2, C10, C7, C20, C12, C16, C4, C22, C11

---

23
C9H11F3
H 2.274 0.130 1.285
H 0.209 -1.148 1.968
C -0.212 -0.262 -1.073
F -3.059 -2.081 -1.362
F -2.768 -0.051 -2.024
H -0.725 0.691 -1.080
H -0.988 1.542 2.803
C -0.412 -0.437 2.494
C -0.335 0.871 2.255
H 1.151 2.313 1.784
H -0.004 2.046 0.516
H -0.399 -2.316 -1.562
H 3.107 0.675 -1.003
C 0.591 1.525 1.272
F -2.305 -1.696 -3.337
C 1.568 0.593 0.608
C -2.242 -1.279 -2.062
C -0.851 -1.334 -1.540
H -1.111 -0.829 3.220
H 1.652 1.736 -1.279
C 1.157 -0.300 -0.548
H 1.625 -1.274 -0.575
C 2.075 0.883 -0.766

Bonds of each atom but hydrogen, with their lengths:
C3: H6 1.082, C18 1.333, C21 1.467
F4: C17 1.342
F5: C17 1.336
C8: H2 1.081, C9 1.332, H19 1.081
C9: H7 1.085, C8 1.332, C14 1.500
C14: C9 1.500, H10 1.094, H11 1.094, C16 1.505
F15: C17 1.343
C16: H1 1.082, C14 1.505, C21 1.517, C23 1.493
C17: F4 1.342, F5 1.336, F15 1.343, C18 1.487
C18: C3 1.333, H12 1.081, C17 1.487
C21: C3 1.467, C16 1.517, H22 1.081, C23 1.513
C23: H13 1.079, C16 1.493, H20 1.082, C21 1.513

Double bonds: C3=C18, C8=C9

C3=C18 E: C21 and C17 on opposite sides

SMILES: C=CC[C@@H]1C[C@@H]1/C=C/C(F)(F)F

Atoms in the order of the SMILES: C8, C9, C14, C16, C23, C21, C3, C18, C17, F5, F15, F4

---

22
C10H10ClN
H -0.874 -1.985 2.308
C 1.148 -2.594 1.959
C -1.490 2.422 -2.089
N -1.838 1.142 -2.676
H 1.090 -3.467 2.592
C 0.122 -0.627 0.977
H -2.613 0.732 -2.172
H -2.329 3.106 -2.228
C 0.051 -1.757 1.793
C 2.329 -2.297 1.298
H -0.658 2.847 -2.654
C -1.060 0.236 0.831
H -1.954 -0.072 1.362
C -1.096 1.340 0.120
Cl 3.703 -3.330 1.495
H 1.397 0.522 -0.312
C 2.427 -1.178 0.477
H 3.357 -0.965 -0.030
C 1.326 -0.351 0.322
H -0.857 3.371 -0.174
H -1.066 0.494 -2.575
C -1.115 2.416 -0.622

Bonds of each atom but hydrogen, with their lengths:
C2: H5 1.080, C9 1.390, C10 1.386
C3: N4 1.451, H8 1.091, H11 1.092, C22 1.514
N4: C3 1.451, H7 1.011, H21 1.013
C6: C9 1.396, C12 1.471, C19 1.398
C9: H1 1.083, C2 1.390, C6 1.396
C10: C2 1.386, Cl15 1.730, C17 1.391
C12: C6 1.471, H13 1.084, C14 1.314
C14: C12 1.314, C22 1.307
Cl15: C10 1.730
C17: C10 1.391, H18 1.080, C19 1.386
C19: C6 1.398, H16 1.081, C17 1.386
C22: C3 1.514, C14 1.307, H20 1.086

Double bonds: C12=C14, C14=C22
Aromatic bonds: C2:C9, C2:C10, C6:C9, C6:C19, C10:C17, C17:C19

SMILES: NCC=C=Cc1ccc(Cl)cc1

Atoms in the order of the SMILES: N4, C3, C22, C14, C12, C6, C9, C2, C10, Cl15, C17, C19